Calculated vibrations (gas phase, harmonic)

CNC(=O)NCC1CC1, C6H12N2O

Harmonic vibrations (cm^-1): 48, 63, 84, 114, 153, 216, 258, 287, 360, 398, 478, 522, 572, 720, 775, 782, 819, 847, 892, 941, 968, 1036, 1048, 1069, 1078, 1147, 1152, 1173, 1183, 1203, 1209, 1222, 1268, 1310, 1367, 1432, 1458, 1472, 1479, 1491, 1502, 1519, 1529, 1567, 1765, 3040, 3051, 3120, 3126, 3136, 3146, 3159, 3178, 3226, 3240, 3605, 3631
Zero-point energy: 4.999 eV
Entropy at 298.15 K (vibrations below 60 cm^-1 counted as 60): 416.7 J/(mol K)
Rotational constants (GHz): 4.493, 0.732, 0.712

C=C[C@@H](C)CC, C6H12

Harmonic vibrations (cm^-1): 83, 105, 223, 228, 242, 312, 330, 417, 498, 690, 772, 828, 912, 933, 972, 1010, 1024, 1036, 1052, 1128, 1191, 1222, 1287, 1319, 1321, 1352, 1380, 1409, 1418, 1463, 1491, 1503, 1506, 1508, 1513, 1693, 3016, 3024, 3030, 3037, 3062, 3103, 3109, 3117, 3121, 3122, 3143, 3233
Zero-point energy: 4.494 eV
Entropy at 298.15 K (vibrations below 60 cm^-1 counted as 60): 356.1 J/(mol K)
Rotational constants (GHz): 3.785, 3.024, 1.864

NC/C(O)=C\[C@@H]1CO1, C5H9NO2

Harmonic vibrations (cm^-1): 46, 94, 154, 172, 281, 311, 350, 448, 486, 501, 643, 685, 807, 814, 854, 866, 892, 968, 983, 1076, 1091, 1152, 1158, 1175, 1196, 1230, 1287, 1292, 1338, 1392, 1414, 1478, 1499, 1532, 1661, 1757, 3049, 3097, 3104, 3152, 3181, 3197, 3519, 3612, 3651
Zero-point energy: 3.883 eV
Entropy at 298.15 K (vibrations below 60 cm^-1 counted as 60): 378.4 J/(mol K)
Rotational constants (GHz): 4.844, 0.998, 0.896

N#Cc1cccc(NS(=O)(=O)c2cccc3[nH]ncc23)c1N, C14H11N5O2S

Harmonic vibrations (cm^-1): 20, 36, 39, 69, 98, 126, 150, 158, 186, 206, 234, 256, 278, 286, 311, 346, 376, 411, 417, 419, 442, 461, 470, 497, 527, 544, 547, 563, 569, 578, 602, 609, 628, 643, 668, 675, 709, 750, 754, 796, 803, 845, 860, 877, 888, 920, 936, 946, 959, 977, 987, 991, 1069, 1103, 1110, 1166, 1168, 1188, 1193, 1228, 1232, 1269, 1273, 1299, 1310, 1324, 1342, 1378, 1385, 1421, 1428, 1452, 1504, 1510, 1521, 1533, 1619, 1629, 1647, 1660, 1683, 2271, 3175, 3194, 3204, 3206, 3215, 3221, 3274, 3560, 3565, 3675, 3691
Zero-point energy: 6.592 eV
Entropy at 298.15 K (vibrations below 60 cm^-1 counted as 60): 567.7 J/(mol K)
Rotational constants (GHz): 0.423, 0.244, 0.194

CCOc1ccc2c(c1)NCC2, C10H13NO

Harmonic vibrations (cm^-1): 51, 112, 144, 149, 178, 252, 269, 320, 323, 337, 441, 446, 546, 568, 617, 644, 708, 741, 783, 788, 803, 843, 856, 899, 916, 934, 959, 984, 1061, 1084, 1088, 1132, 1150, 1186, 1190, 1194, 1204, 1228, 1288, 1299, 1310, 1326, 1346, 1371, 1403, 1423, 1435, 1487, 1494, 1500, 1510, 1525, 1532, 1544, 1642, 1678, 3002, 3012, 3038, 3051, 3054, 3107, 3113, 3131, 3138, 3180, 3200, 3227, 3592
Zero-point energy: 5.832 eV
Entropy at 298.15 K (vibrations below 60 cm^-1 counted as 60): 422.4 J/(mol K)
Rotational constants (GHz): 3.038, 0.467, 0.410

C=Cc1cc(C(=O)O)n[nH]1, C6H6N2O2

Harmonic vibrations (cm^-1): 54, 94, 131, 140, 238, 291, 389, 472, 539, 542, 587, 626, 671, 674, 741, 754, 787, 846, 940, 999, 1000, 1018, 1061, 1126, 1204, 1236, 1278, 1335, 1364, 1423, 1462, 1488, 1525, 1602, 1689, 1839, 3158, 3165, 3258, 3285, 3662, 3721
Zero-point energy: 3.249 eV
Entropy at 298.15 K (vibrations below 60 cm^-1 counted as 60): 390.9 J/(mol K)
Rotational constants (GHz): 3.641, 0.772, 0.637